Geometry, computed (gas phase, Å, at the energy minimum):

27
C9H11N7
C -1.285 3.295 -1.405
H -2.692 4.868 -0.964
H -3.502 -0.394 -0.942
C 2.224 -3.761 2.047
H -0.581 3.015 -2.195
C -2.471 -0.230 -0.684
C -1.584 -1.138 -0.197
H -2.993 2.161 -1.797
N 0.875 -2.187 0.837
C -1.735 0.998 -0.761
H 1.348 -4.333 2.311
H -0.698 3.443 -0.500
N 4.575 -3.384 2.094
H 3.702 -4.984 3.029
N -0.488 0.851 -0.358
C 3.498 -4.107 2.431
N -2.229 2.218 -1.144
N -0.404 -0.473 -0.001
H -1.333 5.366 -1.978
C 2.127 -2.607 1.281
N 3.223 -1.916 0.940
C -2.033 4.559 -1.774
H -1.666 -2.183 0.038
H -2.637 4.410 -2.670
N 4.416 -2.305 1.354
C 0.775 -0.961 0.481
H 1.569 -0.223 0.527

Structure: CCNc1ccn(/C=N/c2ccnnn2)n1

27
C9H11N7
N 1.154 2.512 0.873
H -2.809 1.933 -0.992
N 0.788 2.350 2.129
N 1.103 -1.363 -1.121
C 1.916 0.253 2.183
H 1.295 -2.635 -2.824
H -2.099 2.459 0.539
C 2.190 0.458 0.838
C -2.343 0.322 0.373
N 2.938 -0.453 0.103
C 1.180 1.246 2.782
C 0.627 -2.103 -2.171
C -0.728 -1.986 -2.163
H -1.429 -2.440 -2.841
C 2.431 -1.199 -0.789
H -2.966 -0.797 -1.285
H 0.872 1.189 3.816
H 2.236 -0.638 2.699
N -2.247 -0.777 -0.583
C -2.066 1.690 -0.232
H -3.343 0.284 0.804
C -1.011 -1.140 -1.043
H 3.084 -1.829 -1.383
H -1.077 1.719 -0.683
H -1.635 0.114 1.172
N 0.092 -0.764 -0.421
N 1.846 1.596 0.220

Structure: CCNc1ccn(/C=N\c2ccnnn2)n1

48
C17H30O
O 0.048 0.600 -0.806
H -1.606 0.187 2.908
H -1.126 2.750 -2.064
C -1.160 -0.095 1.947
H -1.476 2.757 2.006
H -0.322 3.755 -3.272
C 1.463 -0.619 0.734
H -1.599 1.506 -4.097
H 0.683 -2.480 3.675
C 0.989 2.382 -2.167
H -1.972 -0.590 0.005
C -0.467 -1.448 2.133
H 2.210 -4.613 -0.059
H -0.154 -1.812 0.054
C 0.059 0.386 -3.178
H -0.772 2.844 0.398
H 0.439 -3.837 1.475
H -0.016 1.880 -4.755
H -0.703 -0.312 -2.837
C -0.337 2.766 -2.817
H 2.088 -0.488 1.622
C -2.278 -0.052 0.901
H 1.205 2.918 -1.244
C 1.165 -3.109 1.102
C 1.765 -3.628 -0.198
H -3.367 1.836 1.047
C 0.241 -1.502 3.487
H -2.564 1.595 -0.496
H 1.812 0.372 -1.854
C 0.468 -1.757 0.953
H 1.812 2.568 -2.863
H 1.948 -3.038 1.861
C -0.231 1.060 1.542
H 2.139 -0.860 -0.088
C 0.846 0.875 -1.953
H 1.487 1.503 0.355
C -2.465 1.443 0.577
H 0.999 -3.712 -0.970
H 2.544 -2.966 -0.575
C -0.552 1.642 -3.835
H -0.471 -1.300 4.288
H 0.710 -0.148 -3.869
H 0.378 1.375 2.393
C 0.751 0.694 0.430
C -1.212 2.165 1.129
H -3.191 -0.516 1.276
H -1.243 -2.221 2.141
H 1.034 -0.757 3.561

Structure: CC[C@@H]1C[C@@H](OC2CCCC2)[C@H]2CCC[C@H]2[C@@H]1C

48
C17H30O
H 3.670 1.965 0.148
H 4.247 0.113 -1.204
H 0.563 -1.078 1.346
C 1.905 2.810 2.081
H 0.710 0.858 -1.924
C 3.258 0.509 -1.428
C 2.129 -0.442 -1.030
H -1.960 0.946 3.706
H -1.143 -0.716 1.545
H -0.595 1.724 1.693
C 2.965 1.825 -0.671
H -3.087 -1.304 -4.271
C -2.732 -0.756 -2.172
H 2.342 -0.908 -0.065
C 0.179 0.749 3.432
H -2.472 -1.367 -0.082
H 1.085 3.528 2.002
H 2.273 0.742 1.645
H -2.370 0.270 -2.230
H -1.119 0.263 5.094
C -2.034 -1.553 -1.066
H 1.955 -1.237 -1.751
C 0.169 0.966 1.917
H 0.451 1.681 3.925
H 3.217 0.681 -2.504
H -1.410 -0.728 3.674
C -2.716 -3.011 -2.935
H -2.820 -3.578 -0.819
C 1.520 1.701 -0.123
H 0.965 0.027 3.677
H 2.779 3.255 1.606
H -1.181 -3.476 -1.444
C 1.515 1.498 1.403
C -2.463 -1.584 -3.424
C -1.152 0.276 4.005
H -2.250 -3.767 -3.564
H 3.072 2.687 -1.328
H 2.138 2.679 3.135
H -3.790 -3.205 -2.931
C -0.201 -0.315 1.172
H -3.807 -0.723 -1.973
C 0.943 0.513 -0.910
H -1.132 0.675 -0.467
O -0.643 -1.250 -1.029
H 0.943 2.608 -0.331
H -1.418 -1.467 -3.716
C -2.170 -3.024 -1.494
C -0.328 -0.058 -0.319

Structure: CC[C@@H]1C[C@H](OC2CCCC2)[C@@H]2CCC[C@@H]2[C@H]1C

47
C15H25F3N2OS
H -0.585 -2.914 -2.587
F -3.210 -5.049 -0.407
C -2.796 -2.741 -2.183
N -0.100 0.670 -0.215
H 2.372 0.204 -0.976
F -5.000 -3.852 -0.349
S 1.271 0.066 2.034
H 3.862 0.365 0.885
H 4.427 1.412 -0.390
O -1.980 2.020 -0.780
C 2.810 2.371 2.570
H 3.508 3.399 0.800
H 0.858 -1.023 -0.868
C -1.351 1.240 0.216
H -3.391 -1.792 -0.269
H -1.088 3.805 -0.229
C -2.961 -2.717 -0.646
H -2.913 -3.746 -2.583
C 3.716 2.465 1.328
C -0.169 -0.703 -0.676
H 0.878 2.103 0.843
N -0.833 -1.622 0.269
C -1.231 3.167 -1.110
H -2.059 0.454 0.468
H -1.171 1.854 1.106
C -1.312 -2.358 -1.998
H -1.907 -0.272 -1.858
H 4.751 2.532 1.667
H 2.137 0.949 4.040
C -0.997 -0.866 -1.952
C -1.414 -2.711 -0.493
H 3.451 0.361 3.026
H 1.865 2.889 2.413
C 1.078 1.090 0.499
F -3.625 -3.824 1.314
H 3.298 2.895 3.394
H -3.418 -2.052 -2.750
H -0.455 -0.504 -2.823
H -0.253 2.898 -1.516
H -0.204 -1.935 0.994
H -1.793 3.717 -1.859
C 2.532 0.946 3.026
H -1.024 -3.690 -0.218
C 2.318 1.121 -0.388
C -3.700 -3.858 -0.023
H 2.172 1.941 -1.098
C 3.637 1.292 0.353

Structure: COCN([C@@H]1C[C@@H]2C[C@@H](C(F)(F)F)[C@@H]2N1)[C@@H]1CCCCCS1